**Calculated electron affinities of radicals (gas phase, 298.15 K, from a machine-learned potential, ±0.02 eV)**

radical	anion	electron affinity (eV)
O=C1[C](O)CCC1C1CO1	O=C1[C-](O)CCC1C1CO1	1.578
O=C1[C](C2CO2)CCC1O	O=C1[C-](C2CO2)CCC1O	2.308
COC(=O)N1CCC(O)[CH]C1=O	COC(=O)N1CCC(O)[CH-]C1=O	2.382
[O]C1CCC(C2CO2)C1=O	O=C1C([O-])CCC1C1CO1	2.567
COC(=O)N1CCC([O])CC1=O	COC(=O)N1CCC([O-])CC1=O	2.635